Calculated positions (bohr), relaxed molecules. Atoms in the order of the SMILES, hydrogens last

Positions:
C1 3.235 -3.059 -3.194
N2 1.486 -1.090 -3.972
C3 2.869 1.042 -5.003
C4 -0.325 -0.327 -2.028
C5 -2.265 -2.393 -1.514
C6 -4.310 -1.451 0.285
C7 -3.181 -0.510 2.762
C8 -1.205 1.535 2.257
C9 0.001 2.357 4.688
O10 0.949 1.012 6.270
O11 -0.037 4.892 4.920
O12 1.196 5.654 7.221
C13 0.855 0.560 0.466
H14 4.598 -2.426 -1.759
H15 4.301 -3.679 -4.842
H16 2.216 -4.682 -2.455
H17 1.548 2.496 -5.614
H18 4.206 1.892 -3.659
H19 3.945 0.417 -6.643
H20 -1.349 1.281 -2.839
H21 -1.334 -4.031 -0.668
H22 -3.079 -3.003 -3.305
H23 -5.358 0.088 -0.616
H24 -5.669 -2.952 0.666
H25 -2.265 -2.068 3.760
H26 -4.656 0.223 4.000
H27 -2.111 3.185 1.410
H28 1.664 3.994 7.896
H29 2.243 2.050 0.125
H30 1.829 -1.008 1.385

Bonds of each atom but hydrogen, with their lengths:
C1: N2 2.746, H14 2.078, H15 2.058, H16 2.054
N2: C1 2.746, C3 2.742, C4 2.764
C3: N2 2.742, H17 2.057, H18 2.078, H19 2.059
C4: N2 2.764, C5 2.880, C13 2.898, H20 2.072
C5: C4 2.880, C6 2.882, H21 2.065, H22 2.060
C6: C5 2.882, C7 2.880, H23 2.068, H24 2.060
C7: C6 2.880, C8 2.888, H25 2.065, H26 2.060
C8: C7 2.888, C9 2.835, C13 2.899, H27 2.064
C9: C8 2.835, O10 2.283, O11 2.546
O10: C9 2.283
O11: C9 2.546, O12 2.719
O12: O11 2.719, H28 1.852
C13: C4 2.898, C8 2.899, H29 2.065, H30 2.062

Double bond: C9=O10

SMILES: CN(C)[C@H]1CCC[C@@H](C(=O)OO)C1

---

Positions:
C1 -0.543 6.397 -5.371
C2 -1.601 3.846 -4.672
O3 -3.252 2.814 -5.882
N4 -0.530 2.749 -2.575
C5 -1.233 0.373 -1.713
C6 -0.215 -0.752 0.321
C7 -1.018 -3.230 1.139
C8 -0.122 -4.523 3.145
C9 1.828 -3.655 4.858
C10 2.596 -5.053 6.805
F11 4.403 -4.236 8.384
H12 0.699 6.166 -6.994
H13 0.517 7.273 -3.843
H14 -2.093 7.618 -5.929
H15 0.823 3.700 -1.643
H16 -2.696 -0.494 -2.842
H17 1.244 0.222 1.377
H18 -2.485 -4.111 0.013
H19 -0.915 -6.370 3.531
H20 2.711 -1.832 4.586
H21 1.890 -6.902 7.303

Bonds of each atom but hydrogen, with their lengths:
C1: C2 2.849, H12 2.057, H13 2.056, H14 2.051
C2: C1 2.849, O3 2.292, N4 2.598
O3: C2 2.292
N4: C2 2.598, C5 2.623, H15 1.898
C5: N4 2.623, C6 2.538, H16 2.041
C6: C5 2.538, C7 2.730, H17 2.048
C7: C6 2.730, C8 2.549, H18 2.048
C8: C7 2.549, C9 2.737, H19 2.047
C9: C8 2.737, C10 2.517, H20 2.044
C10: C9 2.517, F11 2.535, H21 2.041
F11: C10 2.535

Double bonds: C2=O3, C5=C6, C7=C8, C9=C10

SMILES: CC(=O)N/C=C/C=C\C=C\F

---

Positions:
C1 -1.835 -2.395 6.080
C2 -0.906 -1.396 3.592
C3 0.570 0.789 3.495
C4 1.457 1.714 1.208
C5 0.875 0.485 -1.048
C6 1.776 1.533 -3.480
O7 1.813 -0.177 -5.629
C8 0.124 1.873 -5.675
O9 0.490 3.683 -7.497
C10 -0.587 -1.699 -0.969
C11 -1.463 -2.620 1.330
H12 -0.259 -2.886 7.313
H13 -2.988 -4.079 5.818
H14 -2.975 -0.988 7.062
H15 1.039 1.764 5.231
H16 2.612 3.402 1.173
H17 3.425 2.748 -3.374
H18 -1.862 1.400 -5.532
H19 2.277 3.865 -7.755
H20 -0.998 -2.691 -2.709
H21 -2.590 -4.328 1.367

Bonds of each atom but hydrogen, with their lengths:
C1: C2 2.837, H12 2.060, H13 2.058, H14 2.060
C2: C1 2.837, C3 2.639, C11 2.632
C3: C2 2.639, C4 2.622, H15 2.046
C4: C3 2.622, C5 2.634, H16 2.046
C5: C4 2.634, C6 2.797, C10 2.629
C6: C5 2.797, O7 2.747, C8 2.768, H17 2.051
O7: C6 2.747, C8 2.657
C8: C6 2.768, O7 2.657, O9 2.594, H18 2.047
O9: C8 2.594, H19 1.815
C10: C5 2.629, C11 2.627, H20 2.045
C11: C2 2.632, C10 2.627, H21 2.047

Aromatic bonds: C2:C3, C2:C11, C3:C4, C4:C5, C5:C10, C10:C11

SMILES: Cc1ccc([C@H]2O[C@@H]2O)cc1

---

Positions:
C1 -2.549 0.559 -3.144
C2 -0.106 -0.158 -4.479
C3 1.913 -1.140 -2.656
C4 2.739 0.860 -0.831
C5 2.921 0.688 1.682
C6 2.368 -1.604 3.234
O7 0.271 -1.265 4.885
O8 -1.942 -1.218 3.253
C9 -3.176 1.081 3.810
H10 -3.972 1.197 -4.487
H11 -2.226 2.074 -1.785
H12 -3.308 -1.048 -2.104
H13 0.643 1.476 -5.495
H14 -0.484 -1.609 -5.895
H15 3.552 -1.764 -3.750
H16 1.187 -2.789 -1.661
H17 3.233 2.659 -1.691
H18 3.520 2.339 2.736
H19 3.918 -1.987 4.540
H20 2.059 -3.281 2.083
H21 -4.866 1.072 2.636
H22 -1.989 2.693 3.322
H23 -3.705 1.164 5.799

Bonds of each atom but hydrogen, with their lengths:
C1: C2 2.875, H10 2.058, H11 2.061, H12 2.059
C2: C1 2.875, C3 2.892, H13 2.065, H14 2.062
C3: C2 2.892, C4 2.831, H15 2.067, H16 2.058
C4: C3 2.831, C5 2.525, H17 2.054
C5: C4 2.525, C6 2.823, H18 2.048
C6: C5 2.823, O7 2.690, H19 2.063, H20 2.057
O7: C6 2.690, O8 2.750
O8: O7 2.750, C9 2.668
C9: O8 2.668, H21 2.058, H22 2.060, H23 2.060

Double bond: C4=C5

SMILES: CCC/C=C\COOC